**Proton affinities of N#CCNS(=O)(=O)c1cccc(F)c1, calculated (isolated molecules, 298.15 K, ±2 kJ/mol)**

ion formed: atom, proton affinity (kJ/mol)
[NH+]#CCNS(=O)(=O)c1cccc(F)c1: N, 783
N#CCNS(=O)(=[OH+])c1cccc(F)c1: O, 779